**Bond lengths and angles (calculated, isolated molecules, atoms numbered as in the SMILES, hydrogens last)**

C=CCC[C@@H](Cl)[C@H]1CO1

bond    length (Å)
C1=C2   1.332
C2-C3   1.497
C3-C4   1.530
C4-C5   1.514
C5-Cl6  1.800
C5-C7   1.506
C7-C8   1.459
C8-O9   1.435
O9-C7   1.426
C1-H10  1.081
C1-H11  1.082
C2-H12  1.086
C3-H13  1.091
C3-H14  1.092
C4-H15  1.090
C4-H16  1.093
C5-H17  1.089
C7-H18  1.084
C8-H19  1.081
C8-H20  1.082

angle      value (degrees)
C1-C2-C3   124.3
C2-C3-C4   112.6
C3-C4-C5   113.0
C4-C5-Cl6  110.4
C4-C5-C7   115.4
Cl6-C5-C7  106.8
C5-C7-C8   123.2
C5-C7-O9   115.7
C8-C7-O9   59.6
C7-C8-O9   59.1
C8-O9-C7   61.3

C=CCC[C@@H](Cl)c1ccc(C#N)cc1

bond     length (Å)
C1=C2    1.332
C2-C3    1.497
C3-C4    1.531
C4-C5    1.523
C5-Cl6   1.801
C5-C7    1.502
C7:C8    1.396
C8:C9    1.385
C9:C10   1.398
C10-C11  1.434
C11#N12  1.158
C10:C13  1.394
C13:C14  1.389
C14:C7   1.392
C1-H15   1.083
C1-H16   1.080
C2-H17   1.086
C3-H18   1.092
C3-H19   1.092
C4-H20   1.091
C4-H21   1.091
C5-H22   1.087
C8-H23   1.081
C9-H24   1.080
C13-H25  1.080
C14-H26  1.081

angle        value (degrees)
C1-C2-C3     124.5
C2-C3-C4     112.8
C3-C4-C5     112.5
C4-C5-Cl6    108.7
C4-C5-C7     113.4
Cl6-C5-C7    109.8
C5-C7-C8     120.9
C5-C7-C14    119.7
C8-C7-C14    119.3
C7-C8-C9     120.5
C8-C9-C10    119.7
C9-C10-C11   119.9
C9-C10-C13   120.2
C11-C10-C13  119.9